Bonds broken and formed (calculated, gas phase, 298.15 K, bond dissociation enthalpies in kJ/mol, from a machine-learned potential, ±2 kJ/mol):

COCCC(CN)CO + N -> COCN + CC(CN)CO: ΔH 15 kJ/mol
  broken: C-C in COCCC(CN)CO 359, N-H in N 449
  formed: C-N in COCN 368, C-H in CC(CN)CO 425

COc1ccc(C(C)CO)cc1 + OO -> COc1ccc(C(C)(O)CO)cc1 + O: ΔH -284 kJ/mol
  broken: C-H in COc1ccc(C(C)CO)cc1 372, O-O in OO 210
  formed: C-O in COc1ccc(C(C)(O)CO)cc1 370, H-O in O 496

COc1ccc(CC(S)CO)cc1 + CCl -> COc1ccc(CC(CO)SC)cc1 + Cl: ΔH -24 kJ/mol
  broken: S-H in COc1ccc(CC(S)CO)cc1 367, C-Cl in CCl 350
  formed: S-C in COc1ccc(CC(CO)SC)cc1 310, H-Cl in Cl 431

CP(C)C(CO)Cc1cccs1 + ClCl -> CP(C)C(Cl)CO + ClCc1cccs1: ΔH -96 kJ/mol
  broken: C-C in CP(C)C(CO)Cc1cccs1 290, Cl-Cl in ClCl 242
  formed: C-Cl in CP(C)C(Cl)CO 342, C-Cl in ClCc1cccs1 286

CS(=O)(=O)C(CO)CBr + CCl -> C + CS(=O)(=O)C(CO)C(Cl)Br: ΔH 2 kJ/mol
  broken: H-C in CS(=O)(=O)C(CO)CBr 406, C-Cl in CCl 350
  formed: H-C in C 438, C-Cl in CS(=O)(=O)C(CO)C(Cl)Br 316